Geometry and vibrations (computed, isolated molecules, Å, at the energy minimum)

**NC(=O)c1cccc(C(=O)OCO)c1, C9H9NO4**

23
C9H9NO4
H -0.2210 2.9546 -1.7466
C -1.3237 -1.0055 0.3404
O -3.2664 -3.0413 -0.2303
N 0.5298 3.5003 -1.3697
H -3.5234 -2.1801 -0.5752
C -2.6459 -2.8135 0.9785
C 1.5945 2.9044 -0.7643
C 2.4305 -0.5613 0.4362
C 1.1799 -1.1589 0.5468
H -3.2120 -2.1350 1.6152
H 1.0836 -2.1813 0.8793
C 1.3984 1.4875 -0.3180
H -0.7663 1.4299 -0.4166
C 0.1474 0.8919 -0.2059
C 0.0379 -0.4277 0.2281
H -2.4791 -3.7686 1.4604
O -2.3360 -0.4158 0.0288
H 3.5002 1.2437 -0.0667
O 2.6427 3.4909 -0.5730
H 0.6959 4.4080 -1.7654
H 3.3192 -1.1232 0.6835
O -1.3259 -2.2549 0.8214
C 2.5396 0.7559 0.0132

Frequencies (harmonic, cm-1): 39, 45, 71, 101, 148, 169, 191, 219, 297, 324, 336, 383, 416, 444, 473, 520, 539, 559, 586, 625, 684, 697, 744, 794, 799, 844, 868, 944, 972, 977, 1017, 1018, 1073, 1088, 1114, 1128, 1140, 1166, 1185, 1302, 1313, 1324, 1348, 1393, 1421, 1457, 1474, 1520, 1522, 1629, 1633, 1657, 1756, 1760, 3077, 3179, 3198, 3201, 3214, 3223, 3605, 3739, 3799
Zero-point energy: 463.4 kJ/mol
Entropy at 298.15 K (vibrations below 60 cm^-1 counted as 60): 469.9 J/(mol K)
Rotational constants (GHz): 1.663, 0.334, 0.284

**NCCOC(=O)c1cccc(CO)c1, C10H13NO3**

27
C10H13NO3
C 0.1595 0.2687 -1.2835
H 3.9278 1.6045 1.3476
H -4.2546 -0.8063 -0.0724
H 3.7038 3.4627 -0.0808
H -2.7260 -2.5334 -0.8717
H 3.1489 1.4911 -2.3215
C 1.6326 0.6781 0.5849
C 0.4021 0.2486 0.0868
C 1.1522 0.7181 -2.1490
C 2.3783 1.1367 -1.6503
H -3.0485 -0.3170 2.0334
H -0.7967 -0.0571 -1.6638
H -4.2250 -3.1539 -0.7883
H -2.3300 -1.9389 1.9981
C -0.6169 -0.2077 1.0692
C -2.7449 -1.1395 1.3878
C 2.6288 1.1175 -0.2759
N -3.4609 -2.7999 -0.2300
H 4.7413 0.8599 -0.0265
O -1.7295 -0.6722 0.4798
H -4.6908 -1.9370 1.2093
O 4.3793 2.8127 -0.2864
C 3.9636 1.5685 0.2559
O -0.4688 -0.1672 2.2657
H 1.7907 0.6609 1.6551
H 0.9683 0.7386 -3.2137
C -3.8846 -1.6364 0.5399

Frequencies (harmonic, cm-1): 21, 31, 61, 68, 96, 147, 155, 198, 231, 254, 288, 302, 318, 351, 407, 432, 476, 497, 533, 619, 682, 709, 764, 812, 833, 843, 869, 919, 933, 940, 956, 990, 1007, 1017, 1025, 1074, 1112, 1113, 1135, 1151, 1184, 1206, 1207, 1230, 1270, 1313, 1319, 1344, 1347, 1374, 1405, 1420, 1452, 1481, 1506, 1510, 1513, 1523, 1635, 1659, 1659, 1777, 2996, 3031, 3071, 3087, 3094, 3132, 3186, 3192, 3201, 3220, 3513, 3599, 3832
Zero-point energy: 585.3 kJ/mol
Entropy at 298.15 K (vibrations below 60 cm^-1 counted as 60): 496.6 J/(mol K)
Rotational constants (GHz): 1.855, 0.286, 0.255

**NCCOC(=O)c1cccc(N)c1, C9H12N2O2**

25
C9H12N2O2
C -1.8676 0.1484 2.0464
H 0.0773 2.7879 0.0187
C -1.9649 1.4883 2.3954
H -1.0005 -1.2914 0.6999
C -0.3826 0.7184 0.2565
H -2.4145 -0.5886 2.6171
H 2.4064 -0.9089 -2.0532
O 1.0527 1.1834 -1.5929
N -1.3241 3.8022 2.0559
C 0.4849 0.3734 -0.9013
C -1.2722 2.4627 1.6714
C -0.4784 2.0634 0.5986
C 1.4738 -2.8615 -2.1695
H -2.5786 1.7858 3.2359
H 0.4636 -3.2537 -2.2898
H 0.9990 -0.9698 -3.1211
H -1.1118 4.4534 1.3191
C 1.4190 -1.3499 -2.1898
C -1.0763 -0.2520 0.9767
O 0.5769 -0.9519 -1.0966
H 1.5621 -3.1005 -0.1539
H 2.0505 -3.1929 -3.0334
H -2.1631 4.0619 2.5465
N 2.0515 -3.4468 -0.9686
H 3.0169 -3.1614 -0.8681

Frequencies (harmonic, cm-1): 24, 58, 66, 102, 148, 201, 224, 229, 274, 288, 301, 347, 394, 436, 475, 521, 536, 555, 626, 682, 695, 766, 817, 819, 825, 884, 904, 913, 919, 955, 990, 1014, 1015, 1082, 1091, 1132, 1143, 1148, 1185, 1221, 1274, 1283, 1322, 1346, 1353, 1394, 1396, 1419, 1490, 1500, 1510, 1530, 1640, 1655, 1668, 1673, 1774, 3052, 3056, 3099, 3112, 3174, 3192, 3197, 3228, 3503, 3570, 3588, 3674
Zero-point energy: 542.4 kJ/mol
Entropy at 298.15 K (vibrations below 60 cm^-1 counted as 60): 467.1 J/(mol K)
Rotational constants (GHz): 1.918, 0.377, 0.326

**NCCOC(=O)c1cccc(O)c1, C9H11NO3**

24
C9H11NO3
H 4.7496 0.9306 -0.7191
H -2.9018 -1.4255 -0.3153
C 0.8835 -0.9155 0.8959
C 1.9859 -1.5774 1.4270
H 4.1388 -1.7018 1.4914
H -4.4670 1.0348 -0.5222
H -4.5236 -1.3369 -0.2795
H -2.3483 1.0504 -1.8308
C 1.0875 0.1395 0.0114
H 1.8395 -2.3971 2.1156
H 2.5063 1.3551 -1.0290
C -3.5958 0.4819 -0.1706
C -0.0403 0.9000 -0.5915
C 3.4679 -0.1391 0.1983
C 3.2751 -1.1964 1.0844
O 0.0969 1.8324 -1.3451
C -2.3697 1.1382 -0.7465
N -3.6945 -0.8924 -0.6478
H -0.1193 -1.2074 1.1648
H -3.5622 0.5742 0.9207
C 2.3787 0.5302 -0.3400
H -2.3043 2.1891 -0.4699
O -1.2366 0.4385 -0.1991
O 4.7538 0.1946 -0.1031

Frequencies (harmonic, cm-1): 25, 61, 71, 99, 150, 198, 233, 240, 263, 303, 355, 360, 409, 440, 476, 518, 552, 554, 681, 692, 768, 819, 821, 844, 870, 902, 923, 931, 953, 995, 1016, 1028, 1099, 1112, 1132, 1150, 1177, 1201, 1207, 1266, 1270, 1321, 1347, 1349, 1359, 1406, 1452, 1492, 1506, 1509, 1538, 1651, 1657, 1659, 1776, 2998, 3071, 3087, 3131, 3186, 3194, 3211, 3228, 3512, 3598, 3841
Zero-point energy: 509.9 kJ/mol
Entropy at 298.15 K (vibrations below 60 cm^-1 counted as 60): 462.4 J/(mol K)
Rotational constants (GHz): 1.955, 0.376, 0.323

**NCCOC(=O)c1cccc(S)c1, C9H11NO2S**

24
C9H11NO2S
H -2.7350 -2.0599 1.5522
O -1.2735 0.6332 -1.7357
H 0.9183 -0.7520 1.2415
C -2.6957 -0.4071 0.2133
H -3.0778 0.6077 0.1236
C 0.8180 0.2323 -0.6626
H -2.9916 -0.9806 -0.6634
H -3.1655 -0.6130 3.4875
C -3.1623 -1.0529 1.4900
H 0.9828 1.2171 -2.5455
N -2.8380 -0.1987 2.6263
C 2.9207 0.8765 -1.6488
H 2.8726 1.9391 -3.7174
C 1.4816 -0.2981 0.4413
H 3.3963 -0.6438 1.3430
H 4.6675 0.3922 -0.4931
C 3.5879 0.3474 -0.5419
C -0.6651 0.2033 -0.7869
C 2.8688 -0.2357 0.4929
C 1.5326 0.8170 -1.7052
H -1.8342 -0.1059 2.7074
H -4.2460 -1.1572 1.4325
S 3.8951 1.5980 -2.9279
O -1.2576 -0.3590 0.2769

Frequencies (harmonic, cm-1): 22, 59, 69, 95, 125, 140, 177, 193, 225, 250, 298, 325, 362, 412, 427, 476, 510, 531, 669, 689, 750, 758, 822, 841, 866, 902, 917, 934, 936, 941, 997, 1015, 1024, 1109, 1113, 1126, 1144, 1166, 1188, 1207, 1270, 1299, 1314, 1338, 1347, 1404, 1452, 1464, 1506, 1509, 1511, 1625, 1642, 1659, 1777, 2719, 2997, 3072, 3087, 3133, 3182, 3200, 3201, 3226, 3514, 3600
Zero-point energy: 495.6 kJ/mol
Entropy at 298.15 K (vibrations below 60 cm^-1 counted as 60): 482.3 J/(mol K)
Rotational constants (GHz): 1.832, 0.296, 0.261

**NCOC(=O)c1cccc(-c2ccccc2)c1, C14H13NO2**

30
C14H13NO2
H 0.0984 -1.1679 0.3196
O 2.5945 -0.5302 -2.6618
C 0.8681 0.1172 -1.1957
C -1.7795 0.4258 1.4820
H -1.6353 2.7470 0.0944
H -3.6331 -2.1376 2.7189
H 3.9076 -1.1114 -4.0615
H -0.1302 3.2966 -1.7746
H 5.1651 -0.9668 -2.0519
H -1.6195 2.3599 2.4018
C -2.9181 1.0728 3.5191
H 1.4791 1.6047 -2.6159
C -2.3496 -0.8449 1.5937
C -0.8822 0.7531 0.3531
H 4.3031 -2.2112 -1.3920
C -2.0737 1.3799 2.4594
C -3.1947 -1.1519 2.6526
C -3.4830 -0.1939 3.6184
H -4.1408 -0.4328 4.4418
O 1.8735 -2.0433 -1.1679
H -2.1444 -1.5893 0.8364
N 4.6254 -1.7950 -2.2526
C 1.8122 -0.9367 -1.6538
H -3.1282 1.8203 4.2711
C 3.5468 -1.5346 -3.1308
C 0.8219 1.3765 -1.7911
C 0.0231 -0.1890 -0.1325
C -0.9218 2.0124 -0.2535
H 2.9934 -2.4502 -3.3130
C -0.0781 2.3206 -1.3136

Frequencies (harmonic, cm-1): 30, 45, 68, 73, 98, 133, 175, 183, 242, 276, 304, 337, 395, 412, 427, 443, 476, 501, 542, 575, 622, 628, 682, 706, 710, 757, 765, 785, 821, 836, 844, 860, 924, 930, 948, 954, 955, 990, 1004, 1006, 1014, 1020, 1043, 1068, 1102, 1114, 1125, 1174, 1179, 1187, 1203, 1276, 1291, 1297, 1321, 1333, 1343, 1360, 1402, 1426, 1458, 1489, 1505, 1515, 1541, 1622, 1635, 1651, 1658, 1672, 1762, 3110, 3174, 3178, 3181, 3184, 3191, 3199, 3200, 3204, 3209, 3224, 3542, 3636
Zero-point energy: 636.9 kJ/mol
Entropy at 298.15 K (vibrations below 60 cm^-1 counted as 60): 504.9 J/(mol K)
Rotational constants (GHz): 1.163, 0.208, 0.184